Calculated bond dissociation enthalpies of C=Cc1nc(CO)cs1 (isolated molecules, 298.15 K, ±0.5 kcal/mol)

| bond | radicals formed | bond dissociation enthalpy (kcal/mol) |
| --- | --- | --- |
| C-H | C=Cc1nc(CO)[c]s1 + [H] (hydrogen atom) | 118.7 |
| C-C | [CH]=C (vinyl radical) + OCc1cs[c]n1 | 117.3 |
| C-H | [CH]=Cc1nc(CO)cs1 + [H] (hydrogen atom) | 111.6 |
| O-H | C=Cc1nc(C[O])cs1 + [H] (hydrogen atom) | 105.4 |
| C-H | C=[C]c1nc(CO)cs1 + [H] (hydrogen atom) | 104.3 |
| C-C | C=Cc1n[c]cs1 + [CH2]O | 103.1 |
| C-O | [CH2]c1csc(C=C)n1 + [OH] (hydroxyl radical) | 82.3 |
| C-H | C=Cc1nc([CH]O)cs1 + [H] (hydrogen atom) | 82.2 |